Proton affinities (calculated, isolated molecules, 298.15 K, machine-learned potential, ±0.5 kcal/mol)

**NC(CF)C[N+](=O)[O-]**

ion formed: atom; proton affinity (kcal/mol)
- [NH3+]C(CF)C[N+](=O)[O-]: N; 210.4

**NCCNS(=O)(=O)CF**

- [NH3+]CCNS(=O)(=O)CF: N; 222.9